# Computed geometry and vibrations (isolated molecules, Å, at the energy minimum)

## CC(=O)O/C=C/[Si](C)(C)C, C7H14O2Si

Harmonic vibrations (cm^-1): 25, 52, 76, 78, 99, 152, 166, 169, 175, 177, 194, 207, 215, 301, 324, 381, 464, 597, 623, 647, 677, 702, 703, 741, 761, 786, 838, 864, 864, 880, 945, 991, 1006, 1071, 1118, 1234, 1265, 1288, 1289, 1296, 1342, 1410, 1458, 1460, 1462, 1471, 1471, 1479, 1480, 1487, 1666, 1817, 3028, 3028, 3029, 3067, 3109, 3110, 3112, 3114, 3116, 3116, 3135, 3142, 3185, 3220
Zero-point energy: 5.328 eV
Entropy at 298.15 K (vibrations below 60 cm^-1 counted as 60): 501.0 J/(mol K)
Rotational constants (GHz): 2.439, 0.438, 0.421

24
C7H14O2Si
C 0.4855 1.5543 -1.8524
H 2.8648 -1.0512 4.5781
H -3.3337 0.5615 -1.1307
C 1.8842 -0.5218 2.7754
H -2.4975 2.0210 -0.6031
H 0.5536 2.3367 -1.0956
C 1.9510 -1.3003 4.0519
H 1.9209 -2.3651 3.8306
H -0.0397 -1.4911 -2.8992
H 1.4538 1.0561 -1.9107
O 2.7018 0.2647 2.3846
O 0.7442 -0.8326 2.0976
H 1.0845 -1.0667 4.6667
H 0.3041 2.0388 -2.8130
H -1.7615 -1.6896 -2.5783
C -2.5213 1.2484 -1.3720
H -1.2285 -1.2176 0.5644
H 1.3036 0.5149 0.6260
H -2.7622 1.7262 -2.3230
C -0.9853 -0.9569 -2.8032
C 0.5320 -0.1939 0.8879
C -0.5467 -0.4740 0.1605
Si -0.8876 0.3489 -1.4715
H -1.2196 -0.5107 -3.7711

## C[C@@](C[C@@H](C#N)CCO)(c1sncc1F)[C@@H]([C@@H](Cl)CCl)[N+](=O)[O-], C13H16Cl2FN3O3S

Harmonic vibrations (cm^-1): 34, 37, 48, 48, 56, 67, 84, 91, 95, 102, 118, 145, 153, 176, 190, 193, 204, 212, 242, 253, 267, 270, 288, 299, 311, 332, 339, 394, 404, 411, 457, 492, 506, 522, 551, 563, 588, 602, 644, 681, 708, 729, 733, 776, 797, 805, 815, 852, 895, 899, 931, 949, 954, 962, 996, 1012, 1048, 1069, 1086, 1092, 1098, 1105, 1125, 1152, 1175, 1198, 1206, 1212, 1239, 1254, 1265, 1283, 1300, 1312, 1321, 1344, 1351, 1355, 1381, 1387, 1398, 1399, 1405, 1426, 1457, 1464, 1480, 1481, 1502, 1510, 1516, 1531, 1601, 1620, 2290, 3022, 3046, 3051, 3052, 3068, 3082, 3098, 3103, 3109, 3119, 3130, 3146, 3166, 3171, 3222, 3861
Zero-point energy: 7.945 eV
Entropy at 298.15 K (vibrations below 60 cm^-1 counted as 60): 689.7 J/(mol K)
Rotational constants (GHz): 0.274, 0.182, 0.138

39
C13H16Cl2FN3O3S
C 1.5886 -0.3317 0.7631
C 1.2632 -2.0183 -1.1287
H -0.2169 1.6946 0.0192
C -1.6426 1.6101 -1.5861
H 2.2636 -1.8069 -1.4988
O 3.6618 -0.2288 -0.3248
H 1.3118 -2.8838 -0.4698
H -2.0060 3.6868 -1.1612
N 2.7696 0.4211 0.1991
H -2.1071 0.6524 -1.3498
H 0.0566 -0.1024 -2.3521
O -2.5710 2.4512 0.4146
H -2.9481 3.2177 0.8483
C -1.4475 -0.5328 1.1073
C 0.6855 -0.7832 -0.4244
C -2.4761 2.7164 -0.9814
O 2.7255 1.6363 0.2678
H 0.4939 -1.7115 3.0180
H 2.8305 -2.0627 1.0830
S -1.7571 -2.1725 -0.7145
N 0.9650 3.7599 -2.0153
F -0.9995 0.3523 2.0032
H 0.6369 -2.2832 -1.9807
H -1.6317 1.7130 -2.6726
H 0.4164 -2.7283 1.5659
H 1.0820 0.4096 1.3705
H -3.4668 2.7219 -1.4410
C -2.7760 -1.0118 1.1510
C 0.5719 0.3350 -1.4949
Cl 1.8061 -3.6528 3.1891
C -0.1941 1.6066 -1.0681
H -3.5166 -0.6945 1.8697
N -3.0781 -1.8965 0.2274
C 1.0765 -2.2936 2.3094
C 2.1464 -1.4418 1.6548
C 0.4813 2.8070 -1.5729
C -0.7068 -1.0796 0.0925
H 1.5734 0.5888 -1.8414
Cl 3.1354 -0.6639 2.9244

## C=C/C=C/[C@@H]1C[C@@H]1c1ccc(F)cc1, C13H13F

Harmonic vibrations (cm^-1): 29, 33, 81, 109, 140, 159, 184, 224, 289, 357, 387, 407, 412, 424, 476, 491, 541, 588, 645, 671, 691, 744, 829, 832, 844, 850, 867, 876, 915, 929, 952, 960, 970, 979, 1011, 1031, 1035, 1064, 1076, 1110, 1130, 1157, 1175, 1194, 1220, 1252, 1264, 1278, 1311, 1316, 1321, 1329, 1388, 1408, 1437, 1464, 1496, 1555, 1639, 1652, 1659, 1706, 3138, 3140, 3144, 3146, 3147, 3156, 3170, 3187, 3187, 3215, 3216, 3234, 3244
Zero-point energy: 6.006 eV
Entropy at 298.15 K (vibrations below 60 cm^-1 counted as 60): 470.4 J/(mol K)
Rotational constants (GHz): 0.991, 0.371, 0.293

27
C13H13F
C 0.8202 0.9378 -2.2484
H -1.1640 0.2192 -0.4077
H 1.4124 -1.8650 -2.3314
H 2.5876 0.9164 -0.9480
C 1.1958 -3.2460 -0.7086
H 1.3138 1.5502 -2.9871
H -1.0988 3.0782 0.6785
C 0.4880 1.5612 -0.9117
H 0.8274 2.5763 -0.7567
C -1.4763 2.0732 0.5168
H 1.3444 -0.1308 1.5729
C 1.1088 -3.3619 0.6651
H 1.0854 -2.3986 2.5721
H 0.0935 0.2402 -2.6404
C -0.7816 1.2235 -0.2541
C 1.3148 -1.0043 0.9356
H -3.0697 3.5871 2.1062
H -3.1025 0.7247 1.0042
C 1.5852 0.5160 -1.0334
H -4.3509 2.2882 2.4015
H 1.1454 -4.1302 -1.3263
C -2.7292 1.7304 1.1641
C 1.4058 -0.8430 -0.4486
C -3.4231 2.5792 1.9328
F 0.9584 -4.5833 1.2064
C 1.3441 -1.9757 -1.2577
C 1.1654 -2.2629 1.5039

## C=C/C=C/[C@@H]1C[C@H]1c1ccc(F)cc1, C13H13F

Harmonic vibrations (cm^-1): 29, 46, 54, 112, 140, 167, 172, 208, 293, 330, 374, 415, 423, 431, 473, 524, 527, 587, 644, 657, 720, 731, 824, 827, 840, 848, 878, 896, 919, 922, 956, 965, 971, 973, 1005, 1032, 1033, 1070, 1081, 1107, 1120, 1134, 1179, 1199, 1214, 1247, 1267, 1290, 1313, 1316, 1327, 1334, 1365, 1430, 1455, 1458, 1506, 1557, 1641, 1651, 1661, 1706, 3134, 3144, 3145, 3148, 3151, 3158, 3164, 3179, 3182, 3214, 3215, 3237, 3243
Zero-point energy: 6.006 eV
Entropy at 298.15 K (vibrations below 60 cm^-1 counted as 60): 472.5 J/(mol K)
Rotational constants (GHz): 2.822, 0.224, 0.217

27
C13H13F
C -0.9665 -1.2651 2.6114
H -0.0963 3.3780 -3.6517
C 1.3950 0.0854 -2.2934
H 1.4398 -0.0968 1.8012
C 0.0138 -0.9494 0.3261
H 0.0643 -1.6249 -0.5198
H 0.0059 -1.1317 3.0735
C 1.3121 -0.3487 0.7597
C -1.0834 -1.2207 1.2768
C 0.3471 0.4915 -0.0360
C 1.0831 1.6476 -4.0676
C -2.0884 -1.4908 3.5057
H 1.8238 -0.8413 -1.9353
H -0.1974 1.2313 0.5356
H -0.5089 2.6924 -1.2973
H 2.2290 -0.1427 -4.2732
H -2.0642 -1.3757 0.8372
C 0.3143 2.4605 -3.2577
H -3.0599 -1.6326 3.0455
H -1.0175 -1.3876 5.3210
H -2.8329 -1.6978 5.4737
F 1.3078 2.0181 -5.3409
C -1.9762 -1.5282 4.8391
H 2.2112 -0.6765 0.2590
C 0.6228 0.8774 -1.4399
C 0.0907 2.0651 -1.9435
C 1.6308 0.4633 -3.6093

## Cc1ccc(C(O)(O)CN)cc1, C9H13NO2

Harmonic vibrations (cm^-1): 7, 39, 75, 127, 179, 209, 276, 293, 324, 330, 339, 384, 399, 416, 508, 512, 558, 601, 648, 662, 734, 757, 816, 836, 860, 871, 941, 968, 980, 994, 1008, 1040, 1050, 1065, 1095, 1120, 1136, 1197, 1213, 1241, 1257, 1313, 1332, 1337, 1352, 1407, 1417, 1434, 1465, 1496, 1500, 1502, 1555, 1623, 1648, 1666, 3035, 3039, 3105, 3113, 3127, 3171, 3172, 3200, 3213, 3525, 3616, 3671, 3822
Zero-point energy: 5.760 eV
Entropy at 298.15 K (vibrations below 60 cm^-1 counted as 60): 449.6 J/(mol K)
Rotational constants (GHz): 2.406, 0.495, 0.466

25
C9H13NO2
C -1.7573 -1.1173 0.7664
H 2.2284 0.0134 1.5352
C -3.1509 -2.4865 -0.8290
H 2.2171 2.4844 -0.7064
H 4.3702 1.1116 0.6674
N 3.4685 1.5632 0.6916
C -0.7475 -0.1984 1.0312
O 0.8335 2.1148 1.4490
H -3.8185 -2.6052 0.0223
C -2.0814 -1.4711 -0.5415
H -0.5152 0.0751 2.0508
H 2.5894 -0.1063 -0.1949
C 1.0982 1.3400 0.2898
H 3.4035 2.0878 1.5531
C -0.0380 0.3901 -0.0125
O 1.3068 2.1675 -0.8138
H -2.7105 -3.4605 -1.0451
C -0.3557 0.0433 -1.3243
C -1.3682 -0.8729 -1.5805
H -3.7466 -2.1966 -1.6932
H 0.1834 0.5059 -2.1374
H -1.6114 -1.1244 -2.6051
C 2.3860 0.5873 0.6190
H 0.1200 2.7164 1.2192
H -2.3037 -1.5615 1.5885